Computed enthalpies of homolysis (isolated molecules, 298.15 K, from a machine-learned potential, ±0.02 eV):

O=C(CCO)OC(=O)CC(F)F:

bond: radicals formed, enthalpy of homolysis (eV)
- C-F: O=C(C[CH]F)OC(=O)CCO + fluorine atom ([F]), 5.241
- O-H: [O]CCC(=O)OC(=O)CC(F)F + hydrogen atom ([H]), 4.658
- C-H: O=C(CCO)OC(=O)C[C](F)F + hydrogen atom ([H]), 4.468
- C-H: O=C([CH]C(F)F)OC(=O)CCO + hydrogen atom ([H]), 4.248
- C-H: O=C(C[CH]O)OC(=O)CC(F)F + hydrogen atom ([H]), 4.158
- C-O: [CH2]CC(=O)OC(=O)CC(F)F + hydroxyl radical ([OH]), 4.152
- C-H: O=C([CH]CO)OC(=O)CC(F)F + hydrogen atom ([H]), 4.135
- C-C: O=[C]OC(=O)CC(F)F + [CH2]CO, 4.021
- C-O: O=[C]CCO + [O]C(=O)CC(F)F, 3.982
- C-O: [O]C(=O)CCO + O=[C]CC(F)F, 3.972
- C-C: [CH2]C(=O)OC(=O)CCO + F[CH]F, 3.934
- C-C: O=[C]OC(=O)CCO + [CH2]C(F)F, 3.905
- C-C: [CH2]C(=O)OC(=O)CC(F)F + [CH2]O, 3.661

c1ccc(-c2cccc(-c3ccccc3)c2)cc1:

- C-C: phenyl radical ([c]1ccccc1) + [c]1cccc(-c2ccccc2)c1, 5.119
- C-H: [c]1ccc(-c2cccc(-c3ccccc3)c2)cc1 + hydrogen atom ([H]), 4.897
- C-H: [c]1ccc(-c2ccccc2)cc1-c1ccccc1 + hydrogen atom ([H]), 4.894
- C-H: [c]1cc(-c2ccccc2)cc(-c2ccccc2)c1 + hydrogen atom ([H]), 4.881
- C-H: [c]1cccc(-c2cccc(-c3ccccc3)c2)c1 + hydrogen atom ([H]), 4.880
- C-H: [c]1ccccc1-c1cccc(-c2ccccc2)c1 + hydrogen atom ([H]), 4.878
- C-H: [c]1c(-c2ccccc2)cccc1-c1ccccc1 + hydrogen atom ([H]), 4.873

O=C(N[SiH3])NCO:

- N-H: O=C([N][SiH3])NCO + hydrogen atom ([H]), 4.813
- O-H: [O]CNC(=O)N[SiH3] + hydrogen atom ([H]), 4.684
- N-Si: [NH]C(=O)NCO + [SiH3], 4.682
- N-H: O=C([N]CO)N[SiH3] + hydrogen atom ([H]), 4.578
- C-N: O=[C]NCO + [NH][SiH3], 4.577
- C-N: O=[C]N[SiH3] + [NH]CO, 4.241
- C-N: [NH]C(=O)N[SiH3] + [CH2]O, 4.139
- C-H: O=C(N[SiH3])N[CH]O + hydrogen atom ([H]), 4.110
- C-O: [CH2]NC(=O)N[SiH3] + hydroxyl radical ([OH]), 4.093
- Si-H: O=C(N[SiH2])NCO + hydrogen atom ([H]), 4.030

CC(=O)OCNC(=O)c1cccc(O)c1:

- C-H: CC(=O)OCNC(=O)c1cc[c]c(O)c1 + hydrogen atom ([H]), 4.953
- C-H: CC(=O)OCNC(=O)c1c[c]cc(O)c1 + hydrogen atom ([H]), 4.902
- C-H: CC(=O)OCNC(=O)c1[c]c(O)ccc1 + hydrogen atom ([H]), 4.885
- C-H: CC(=O)OCNC(=O)c1[c]ccc(O)c1 + hydrogen atom ([H]), 4.864
- C-O: CC(=O)OCNC(=O)c1c[c]ccc1 + hydroxyl radical ([OH]), 4.863
- N-H: CC(=O)OC[N]C(=O)c1cccc(O)c1 + hydrogen atom ([H]), 4.721
- C-C: CC(=O)OCN[C]=O + Oc1c[c]ccc1, 4.442
- C-O: acetyl radical (C[C]=O) + [O]CNC(=O)c1cccc(O)c1, 4.385
- C-N: CC(=O)OC[NH] + O=[C]c1cccc(O)c1, 4.286
- C-H: [CH2]C(=O)OCNC(=O)c1cccc(O)c1 + hydrogen atom ([H]), 4.271
- C-N: [CH2]OC(C)=O + [NH]C(=O)c1cccc(O)c1, 4.257
- C-H: CC(=O)O[CH]NC(=O)c1cccc(O)c1 + hydrogen atom ([H]), 4.237
- C-C: methyl radical ([CH3]) + O=[C]OCNC(=O)c1cccc(O)c1, 4.126
- O-H: CC(=O)OCNC(=O)c1cccc([O])c1 + hydrogen atom ([H]), 3.856
- C-O: CC([O])=O + [CH2]NC(=O)c1cccc(O)c1, 3.720